**Electron affinities of radicals (computed, gas phase, 298.15 K, ±0.02 eV)**

radical: anion; electron affinity (eV)
[CH2]C(=O)c1cc2cccc(F)c2[nH]1: [CH2-]C(=O)c1cc2cccc(F)c2[nH]1; 2.433
CC(=O)C1=Cc2cccc(F)c2[N]1: CC(=O)c1cc2cccc(F)c2[n-]1; 3.073